Calculated geometry and vibrations (gas phase, Å, at the energy minimum)

**C#CCCCN, C5H9N**

15
C#CCCCN C5H9N
C 0.6029 -1.1601 0.1806
H -1.1488 0.8602 -0.3171
H 1.8685 0.4951 -0.3338
H 0.8090 -0.0204 -1.6389
H -2.6259 -2.7049 -0.8652
C -0.1357 1.2402 -0.1820
H 0.8709 2.1404 1.3551
H 0.5848 -0.9618 1.2521
C -0.6612 -1.7797 -0.2142
H 1.4148 -1.8614 -0.0128
H -0.0148 2.0907 -0.8610
C 0.8562 0.1533 -0.5631
H -0.7401 2.1762 1.5398
N 0.0267 1.5976 1.2273
C -1.7073 -2.2652 -0.5669

Frequencies (harmonic, cm-1): 64, 146, 199, 231, 307, 338, 456, 554, 636, 648, 779, 835, 860, 928, 984, 1017, 1084, 1110, 1162, 1230, 1314, 1331, 1365, 1391, 1430, 1482, 1487, 1519, 1660, 2171, 2998, 3035, 3058, 3079, 3090, 3106, 3465, 3508, 3596
Zero-point energy: 82.4 kcal/mol
Entropy at 298.15 K (vibrations below 60 cm^-1 counted as 60): 347.9 J/(mol K)
Rotational constants (GHz): 6.636, 2.019, 1.847

**Oc1ccc2c(Br)c[nH]c2c1, C8H6BrNO**

17
Oc1ccc2c(Br)c[nH]c2c1 C8H6BrNO
H -3.2730 1.7795 0.3970
C -0.2979 0.3630 0.7923
H 3.0626 -1.9026 -1.2726
H 1.1699 0.0276 2.3370
C 1.4365 -0.9774 -0.9097
C 0.9121 -0.1197 1.2977
C -1.4029 1.0794 1.3494
H 2.7137 -1.1675 0.8128
C 0.2474 -0.5135 -1.4389
H 0.0169 -0.6750 -2.4819
C -2.3207 1.2828 0.3629
O 2.2821 -1.6332 -1.7601
C 1.7700 -0.7857 0.4442
C -0.6106 0.1569 -0.5677
H -2.3146 0.7313 -1.6845
N -1.8391 0.7205 -0.8029
Br -1.5526 1.6335 3.1251

Frequencies (harmonic, cm-1): 93, 124, 189, 247, 301, 310, 315, 372, 410, 440, 479, 507, 595, 629, 634, 754, 767, 785, 804, 818, 845, 948, 964, 998, 1101, 1146, 1169, 1215, 1232, 1276, 1338, 1358, 1375, 1439, 1490, 1558, 1568, 1636, 1686, 3170, 3201, 3206, 3278, 3691, 3852
Zero-point energy: 77.6 kcal/mol
Entropy at 298.15 K (vibrations below 60 cm^-1 counted as 60): 399.2 J/(mol K)
Rotational constants (GHz): 2.087, 0.426, 0.354

**CSc1cnnc2ccccc12, C9H8N2S**

20
CSc1cnnc2ccccc12 C9H8N2S
C 0.6557 1.0582 2.0704
H 2.0539 0.7902 -1.5643
H 1.9331 0.0125 0.7087
C -0.6764 1.3463 2.4559
S 1.5633 -1.5827 -1.5520
H -0.8568 1.9855 3.3082
H 1.3138 0.2545 -3.0952
N -2.5739 -0.5470 0.0159
C -1.4814 -0.0286 0.6485
C -1.1628 -1.6254 -1.4469
C -0.0092 -1.1363 -0.8816
C 2.0166 -0.0022 -2.3075
C -0.1519 -0.3015 0.2503
H 1.4739 1.4749 2.6405
N -2.4146 -1.3389 -1.0019
H -2.7557 0.9979 2.0361
C -1.7273 0.8108 1.7630
H -1.1251 -2.2795 -2.3060
H 3.0064 -0.1421 -2.7353
C 0.9186 0.2534 0.9934

Frequencies (harmonic, cm-1): 68, 92, 152, 164, 177, 216, 272, 385, 432, 443, 473, 535, 546, 575, 662, 684, 724, 780, 806, 829, 867, 890, 934, 979, 989, 996, 1010, 1014, 1030, 1072, 1154, 1162, 1202, 1256, 1275, 1305, 1356, 1407, 1427, 1473, 1475, 1492, 1522, 1562, 1604, 1661, 3052, 3147, 3152, 3187, 3197, 3206, 3207, 3215
Zero-point energy: 95.1 kcal/mol
Entropy at 298.15 K (vibrations below 60 cm^-1 counted as 60): 415.1 J/(mol K)
Rotational constants (GHz): 1.305, 0.752, 0.510

**C=C(C)[C@H]1C(=O)N[C@@H]1c1ccc(Cl)cc1, C12H12ClNO**

27
C=C(C)[C@H]1C(=O)N[C@@H]1c1ccc(Cl)cc1 C12H12ClNO
C 2.0357 -1.3843 2.0524
C 0.8264 -1.6809 1.5707
Cl 0.4889 4.9163 -2.6554
H 0.0773 4.2628 0.0737
H 0.0748 2.3302 -3.7396
C -0.5095 0.9928 -0.6671
C -0.0418 3.3636 -0.5121
H -0.4731 0.1717 -2.6485
H 2.7693 -0.8686 1.4487
C 0.1108 3.4102 -1.8910
C -0.4234 -2.2852 -0.6135
N -1.4141 -1.3544 -0.7800
H -1.1420 -1.8672 2.4245
O -0.3184 -3.4333 -0.9495
C 0.4422 -1.2833 0.1823
C -0.2031 -2.4220 2.3712
H 0.1446 -2.5993 3.3859
C -0.0430 2.2697 -2.6679
H 2.3180 -1.6587 3.0593
H 1.3028 -0.9402 -0.3900
H -1.2872 -0.1344 0.9723
H -2.3435 -1.4381 -1.1584
H -0.4800 2.1093 1.1655
C -0.3556 2.1519 0.0909
H -0.4243 -3.3822 1.9034
C -0.7808 -0.3102 0.0220
C -0.3508 1.0641 -2.0497

Frequencies (harmonic, cm-1): 25, 35, 48, 63, 117, 163, 184, 187, 193, 272, 325, 338, 375, 401, 416, 443, 475, 504, 512, 568, 637, 676, 699, 723, 734, 757, 837, 847, 852, 884, 923, 938, 964, 979, 988, 1012, 1034, 1049, 1069, 1074, 1120, 1123, 1166, 1186, 1194, 1233, 1253, 1292, 1305, 1322, 1332, 1384, 1386, 1420, 1445, 1456, 1491, 1504, 1532, 1623, 1648, 1702, 1854, 3030, 3060, 3092, 3098, 3134, 3146, 3176, 3188, 3212, 3213, 3237, 3615
Zero-point energy: 133.7 kcal/mol
Entropy at 298.15 K (vibrations below 60 cm^-1 counted as 60): 499.7 J/(mol K)
Rotational constants (GHz): 1.238, 0.245, 0.222

**NC[C@]1(S)CN[C@@H](O[C@H]2Cc3nsnc3CCO2)C1, C11H18N4O2S2**

37
NC[C@]1(S)CN[C@@H](O[C@H]2Cc3nsnc3CCO2)C1 C11H18N4O2S2
H 1.7070 0.7207 0.9242
H 1.7427 -4.1742 -1.6729
H -2.3599 1.0890 -0.7439
H -0.1728 1.8018 1.2507
N -4.1127 2.5730 2.7191
N -3.1677 3.7051 0.7320
C 1.8526 -1.4195 -1.6934
O -0.9981 -0.0667 1.1331
H 1.6606 0.3859 -2.9002
H -1.4810 2.6209 -0.8063
H 2.5505 1.7354 -1.1618
C -0.6461 1.1484 0.4990
H -3.4613 0.2303 3.4059
H 3.8397 -2.1466 -1.4679
C -2.7724 2.4487 0.8547
H 0.6466 -1.6341 0.1496
C -3.0398 0.3851 2.4136
C 1.5221 0.3422 -0.0836
H 3.3320 -0.1688 -2.7230
C -1.5543 0.0506 2.4307
C -1.8400 1.8381 -0.1425
C 1.5631 -1.1715 -0.1978
C -3.3183 1.7955 2.0030
O 0.2419 0.8578 -0.5225
H -0.4401 -1.0017 -2.1176
C 2.3771 -0.0564 -2.2074
N 2.6218 -3.8191 -1.3188
H -1.0012 0.7961 3.0129
S 0.3627 -1.9535 -2.6078
N 2.5497 0.7402 -0.9879
H 2.4008 -1.5333 0.4025
C 2.9064 -2.5182 -1.8971
H -3.5333 -0.3080 1.7285
H 2.5186 -3.7451 -0.3150
S -4.1650 4.0220 1.9786
H -1.4099 -0.9223 2.8969
H 3.0774 -2.6480 -2.9678

Frequencies (harmonic, cm-1): 19, 24, 47, 55, 92, 100, 125, 159, 196, 211, 230, 242, 263, 274, 303, 322, 341, 343, 365, 372, 391, 433, 455, 482, 509, 549, 561, 590, 608, 656, 702, 755, 770, 796, 824, 831, 836, 848, 871, 875, 889, 914, 925, 928, 960, 990, 1000, 1020, 1032, 1039, 1081, 1107, 1110, 1141, 1145, 1162, 1169, 1176, 1192, 1208, 1216, 1242, 1244, 1268, 1293, 1300, 1303, 1329, 1356, 1371, 1376, 1378, 1391, 1395, 1405, 1420, 1424, 1461, 1464, 1467, 1474, 1483, 1495, 1504, 1530, 1545, 1672, 2702, 2934, 3006, 3032, 3039, 3044, 3046, 3052, 3057, 3081, 3082, 3104, 3112, 3132, 3165, 3500, 3557, 3583
Zero-point energy: 189.6 kcal/mol
Entropy at 298.15 K (vibrations below 60 cm^-1 counted as 60): 572.0 J/(mol K)
Rotational constants (GHz): 0.841, 0.134, 0.129